Bonds broken and formed (calculated, gas phase, 298.15 K, bond dissociation enthalpies in kcal/mol, machine-learned potential, ±0.5 kcal/mol):

C#CC1CCCC(C(C)C)N1 + methane, C -> isobutane, CC(C)C + C#CC1CCCCN1
Broken: C-C in C#CC1CCCC(C(C)C)N1 81.1, C-H in methane, C 104.7
Formed: C-C in isobutane, CC(C)C 88.2, C-H in C#CC1CCCCN1 92.7
ΔH = 185.8 - 180.9 = 4.9 kcal/mol